Calculated bonds broken and formed (gas phase, 298.15 K, bond dissociation enthalpies in kJ/mol, ±1.9 kJ/mol)

CC1(F)CCNCC1 + [H][H] (hydrogen) -> C (methane) + FC1CCNCC1
Broken: C-C in CC1(F)CCNCC1 385, H-H in [H][H] (hydrogen) 435
Formed: C-H in C (methane) 438, C-H in FC1CCNCC1 411
ΔH = 820 - 849 = -29 kJ/mol